**Calculated conformers (isolated molecules, atoms numbered as in the SMILES, hydrogens last, ±0.4 kJ/mol)**

O=CCOC(=O)CC1CC1:

conformer	shape	ΔE (kJ/mol)
1	O1-C2-C3-O4 0°; C2-C3-O4-C5 -74°; C3-O4-C5-O6 -8°; O4-C5-C7-C8 171°; C5-C7-C8-C9 -156°	0.00
2	O1-C2-C3-O4 -2°; C2-C3-O4-C5 -75°; C3-O4-C5-O6 -7°; O4-C5-C7-C8 -79°; C5-C7-C8-C9 -77°	0.35
3	O1-C2-C3-O4 -179°; C2-C3-O4-C5 -71°; C3-O4-C5-O6 2°; O4-C5-C7-C8 -171°; C5-C7-C8-C9 86°	1.23
4	O1-C2-C3-O4 1°; C2-C3-O4-C5 75°; C3-O4-C5-O6 5°; O4-C5-C7-C8 -64°; C5-C7-C8-C9 -79°	1.28
5	O1-C2-C3-O4 0°; C2-C3-O4-C5 76°; C3-O4-C5-O6 7°; O4-C5-C7-C8 -36°; C5-C7-C8-C9 158°	4.15

O=CCOC(=O)C[C@H]1CO1:

conformer	shape	ΔE (kJ/mol)
1	O1-C2-C3-O4 0°; C2-C3-O4-C5 -74°; C3-O4-C5-O6 -7°; O4-C5-C7-C8 160°; C5-C7-C8-C9 -152°	0.00
2	O1-C2-C3-O4 -1°; C2-C3-O4-C5 -73°; C3-O4-C5-O6 -7°; O4-C5-C7-C8 -178°; C5-C7-C8-C9 93°	0.13
3	O1-C2-C3-O4 0°; C2-C3-O4-C5 73°; C3-O4-C5-O6 8°; O4-C5-C7-C8 -178°; C5-C7-C8-C9 96°	0.64
4	O1-C2-C3-O4 0°; C2-C3-O4-C5 74°; C3-O4-C5-O6 8°; O4-C5-C7-C8 69°; C5-C7-C8-C9 89°	0.67
5	O1-C2-C3-O4 0°; C2-C3-O4-C5 -73°; C3-O4-C5-O6 -9°; O4-C5-C7-C8 -82°; C5-C7-C8-C9 92°	1.20

O=CCOC(=O)CCF:

conformer	shape	ΔE (kJ/mol)
1	O1-C2-C3-O4 1°; C2-C3-O4-C5 -75°; C3-O4-C5-O6 -7°; O4-C5-C7-C8 149°; C5-C7-C8-F9 -69°	0.00
2	O1-C2-C3-O4 1°; C2-C3-O4-C5 -74°; C3-O4-C5-O6 -9°; O4-C5-C7-C8 -88°; C5-C7-C8-F9 -180°	2.64
3	O1-C2-C3-O4 -1°; C2-C3-O4-C5 -75°; C3-O4-C5-O6 -5°; O4-C5-C7-C8 47°; C5-C7-C8-F9 60°	2.75
4	O1-C2-C3-O4 -1°; C2-C3-O4-C5 72°; C3-O4-C5-O6 9°; O4-C5-C7-C8 56°; C5-C7-C8-F9 -81°	8.61
5	O1-C2-C3-O4 -2°; C2-C3-O4-C5 176°; C3-O4-C5-O6 0°; O4-C5-C7-C8 -147°; C5-C7-C8-F9 69°	8.90

O=CCOC(=O)COc1ccccc1:

conformer	shape	ΔE (kJ/mol)
1	O1-C2-C3-O4 1°; C2-C3-O4-C5 -74°; C3-O4-C5-O6 -6°; O4-C5-C7-O8 3°; C5-C7-O8-C9 -83°	0.00
2	O1-C2-C3-O4 177°; C2-C3-O4-C5 -71°; C3-O4-C5-O6 -2°; O4-C5-C7-O8 -30°; C5-C7-O8-C9 -65°	1.52
3	O1-C2-C3-O4 -170°; C2-C3-O4-C5 -172°; C3-O4-C5-O6 -3°; O4-C5-C7-O8 -24°; C5-C7-O8-C9 -67°	4.87
4	O1-C2-C3-O4 0°; C2-C3-O4-C5 75°; C3-O4-C5-O6 8°; O4-C5-C7-O8 -172°; C5-C7-O8-C9 180°	5.49
5	O1-C2-C3-O4 1°; C2-C3-O4-C5 73°; C3-O4-C5-O6 4°; O4-C5-C7-O8 -41°; C5-C7-O8-C9 179°	7.62

O=CCOC(=O)C[N+](=O)[O-]:

conformer	shape	ΔE (kJ/mol)
1	O1-C2-C3-O4 1°; C2-C3-O4-C5 -74°; C3-O4-C5-O6 -9°; O4-C5-C7-N8 166°; C5-C7-N8-O9 -78°	0.00
2	O1-C2-C3-O4 -1°; C2-C3-O4-C5 74°; C3-O4-C5-O6 5°; O4-C5-C7-N8 -41°; C5-C7-N8-O9 -56°	0.16
3	O1-C2-C3-O4 170°; C2-C3-O4-C5 175°; C3-O4-C5-O6 1°; O4-C5-C7-N8 20°; C5-C7-N8-O9 74°	6.28
4	O1-C2-C3-O4 0°; C2-C3-O4-C5 179°; C3-O4-C5-O6 0°; O4-C5-C7-N8 -180°; C5-C7-N8-O9 -89°	7.99

[N-]=[N+]=CCC(=O)OCBr:

conformer	shape	ΔE (kJ/mol)
1	N2-C3-C4-C5 -86°; C3-C4-C5-O6 -103°; C4-C5-O7-C8 -171°; C5-O7-C8-Br9 84°	0.00
2	N2-C3-C4-C5 91°; C3-C4-C5-O6 -4°; C4-C5-O7-C8 180°; C5-O7-C8-Br9 -180°	9.11
3	N2-C3-C4-C5 -91°; C3-C4-C5-O6 155°; C4-C5-O7-C8 -179°; C5-O7-C8-Br9 -175°	12.22